Relaxed molecules: calculated positions (Å); atoms in the order of the SMILES, hydrogens last

# C=C(CCO)CO/C=C\CC(C)=O

atom,x (Å),y (Å),z (Å)
C1,-2.655,2.347,0.629
C2,-1.694,1.904,-0.183
C3,-1.993,1.227,-1.492
C4,-1.331,-0.139,-1.648
O5,-1.667,-1.026,-0.600
C6,-0.257,2.066,0.214
O7,0.222,0.800,0.689
C8,1.551,0.788,0.996
C9,2.171,-0.307,1.439
C10,1.517,-1.641,1.639
C11,2.020,-2.643,0.609
C12,1.511,-2.475,-0.797
O13,2.804,-3.513,0.917
H14,-3.700,2.224,0.378
H15,-2.420,2.843,1.560
H16,-1.646,1.861,-2.315
H17,-3.072,1.117,-1.595
H18,-0.245,-0.024,-1.720
H19,-1.677,-0.604,-2.569
H20,-1.270,-0.661,0.197
H21,-0.158,2.808,1.008
H22,0.354,2.376,-0.639
H23,2.070,1.730,0.866
H24,3.226,-0.220,1.655
H25,1.759,-2.041,2.622
H26,0.435,-1.542,1.551
H27,0.424,-2.562,-0.813
H28,1.965,-3.219,-1.446
H29,1.754,-1.473,-1.152

# C[S@@](=O)[C@@H]1CN1c1ccco1

atom,x (Å),y (Å),z (Å)
C1,1.899,-0.634,2.070
S2,2.384,-1.398,0.519
O3,2.485,-2.854,0.764
C4,0.808,-1.120,-0.281
C5,0.761,-0.832,-1.731
N6,0.629,0.249,-0.759
C7,-0.643,0.794,-0.592
C8,-1.664,1.070,-1.441
C9,-2.664,1.718,-0.640
C10,-2.170,1.774,0.616
O11,-0.923,1.211,0.665
H12,1.616,0.399,1.883
H13,1.070,-1.205,2.485
H14,2.759,-0.685,2.732
H15,-0.029,-1.632,0.183
H16,1.677,-0.813,-2.303
H17,-0.133,-1.139,-2.257
H18,-1.696,0.858,-2.495
H19,-3.621,2.088,-0.963
H20,-2.547,2.152,1.548

# C=C(CO/C=C/CC#N)CC(C)=O

atom,x (Å),y (Å),z (Å)
C1,1.849,2.208,1.429
C2,0.963,1.575,0.660
C3,0.820,0.087,0.718
O4,-0.562,-0.214,0.905
C5,-0.891,-1.523,0.915
C6,-0.070,-2.565,0.757
C7,-0.546,-3.993,0.777
C8,-1.980,-4.126,1.032
N9,-3.114,-4.211,1.237
C10,0.085,2.300,-0.313
C11,0.353,1.953,-1.767
C12,-0.595,2.560,-2.770
O13,1.268,1.236,-2.103
H14,2.463,1.667,2.136
H15,1.988,3.277,1.363
H16,1.404,-0.326,1.543
H17,1.159,-0.357,-0.221
H18,-1.953,-1.652,1.075
H19,0.989,-2.432,0.597
H20,-0.018,-4.563,1.543
H21,-0.332,-4.481,-0.176
H22,0.205,3.380,-0.204
H23,-0.967,2.084,-0.110
H24,-0.692,3.632,-2.604
H25,-1.585,2.122,-2.639
H26,-0.241,2.365,-3.777

# C/N=C(/C[S@@](C)=O)c1ccc(F)cc1

atom,x (Å),y (Å),z (Å)
C1,0.989,-2.281,-0.471
N2,0.002,-1.446,-1.132
C3,-0.156,-0.227,-0.786
C4,-1.249,0.537,-1.492
S5,-2.937,0.301,-0.836
C6,-3.117,-1.446,-1.177
O7,-2.885,0.433,0.643
C8,0.668,0.525,0.205
C9,0.073,1.187,1.281
C10,0.854,1.896,2.188
C11,2.220,1.951,1.987
F12,2.976,2.642,2.856
C13,2.840,1.324,0.921
C14,2.050,0.605,0.032
H15,0.528,-3.246,-0.270
H16,1.818,-2.460,-1.157
H17,1.382,-1.868,0.459
H18,-1.304,0.235,-2.537
H19,-1.089,1.613,-1.432
H20,-3.082,-1.610,-2.253
H21,-4.092,-1.717,-0.781
H22,-2.323,-1.998,-0.682
H23,-1.000,1.130,1.413
H24,0.414,2.403,3.033
H25,3.909,1.403,0.798
H26,2.515,0.110,-0.810